## Geometry and vibrations (calculated, isolated molecules, Å, at the energy minimum)

### O=C[C@@H](/C=C\[C@H]1CO1)OC(F)(F)F, C7H7F3O3

Harmonic vibrations (cm^-1): 27, 35, 62, 77, 91, 105, 188, 197, 270, 289, 334, 374, 422, 455, 526, 551, 586, 635, 691, 696, 748, 849, 854, 899, 951, 960, 992, 1040, 1085, 1089, 1108, 1157, 1159, 1181, 1198, 1254, 1268, 1278, 1288, 1320, 1351, 1377, 1403, 1464, 1528, 1708, 1789, 2966, 3091, 3114, 3164, 3176, 3197, 3212
Zero-point energy: 3.771 eV
Entropy at 298.15 K (vibrations below 60 cm^-1 counted as 60): 474.8 J/(mol K)
Rotational constants (GHz): 1.671, 0.377, 0.352

20
O=C[C@@H](/C=C\[C@H]1CO1)OC(F)(F)F
H -0.8289 0.8461 0.3378
H 0.1680 0.8717 -1.6513
H 0.2157 -2.2392 -1.6288
O -0.0339 -0.3103 -3.4045
H 1.4323 0.2311 2.2837
C 0.1276 -1.2683 -1.1573
F -2.2551 0.3717 3.7895
C 1.0597 0.5837 1.3077
C -0.3220 0.0730 0.9150
O -1.0781 -0.2494 2.0930
F -2.6333 1.3284 1.8978
C -0.1880 -1.2026 0.1379
H 1.9124 -1.1405 -3.2408
C 0.3705 -0.1177 -2.0412
F -0.8358 1.7797 2.9762
C 1.3584 -0.2180 -3.1196
O 1.7077 1.2894 0.5810
H -0.3294 -2.1060 0.7151
C -1.6914 0.7927 2.6764
H 1.8435 0.6843 -3.4673

### O=C[C@@H](/C=C/[C@@H]1CO1)[N+](=O)[O-], C6H7NO4

Harmonic vibrations (cm^-1): 31, 48, 61, 102, 121, 123, 200, 254, 312, 346, 436, 457, 504, 544, 724, 756, 830, 862, 868, 928, 960, 994, 999, 1066, 1097, 1121, 1162, 1166, 1199, 1239, 1264, 1278, 1316, 1322, 1380, 1404, 1440, 1529, 1616, 1717, 1789, 2983, 3113, 3146, 3150, 3167, 3180, 3211
Zero-point energy: 3.566 eV
Entropy at 298.15 K (vibrations below 60 cm^-1 counted as 60): 444.1 J/(mol K)
Rotational constants (GHz): 1.834, 0.534, 0.456

18
O=C[C@@H](/C=C/[C@@H]1CO1)[N+](=O)[O-]
H -0.2811 -0.6543 -3.1920
H 1.0638 -0.3004 1.1866
H -1.0127 2.0156 1.2722
O 1.6570 -0.6912 -2.6101
N -1.2362 -2.1897 -1.3024
O -1.1609 -3.3486 -0.9380
C 0.4821 -0.8511 -2.4230
H -1.3131 0.4445 -0.6182
C -0.0484 -1.3038 -1.0626
C -0.4597 -0.1149 -0.2551
H 1.9485 1.8916 2.2267
H 0.7028 -1.9058 -0.5621
C 0.2172 0.2727 0.8257
C 0.9247 2.2391 2.2839
O -2.1874 -1.6760 -1.8743
O 0.0392 1.3880 3.0059
C -0.1211 1.4851 1.5859
H 0.7854 3.2990 2.4510

### O=C[C@@H](/C=C\[C@H]1CO1)[N+](=O)[O-], C6H7NO4

Harmonic vibrations (cm^-1): 29, 50, 61, 78, 116, 179, 216, 238, 318, 337, 446, 506, 551, 592, 722, 754, 782, 852, 855, 938, 950, 990, 994, 1052, 1081, 1088, 1156, 1159, 1180, 1255, 1260, 1281, 1300, 1366, 1381, 1404, 1458, 1528, 1618, 1703, 1783, 2992, 3114, 3146, 3162, 3176, 3204, 3214
Zero-point energy: 3.572 eV
Entropy at 298.15 K (vibrations below 60 cm^-1 counted as 60): 440.7 J/(mol K)
Rotational constants (GHz): 2.101, 0.596, 0.534

18
O=C[C@@H](/C=C\[C@H]1CO1)[N+](=O)[O-]
H 2.5578 1.1661 0.8314
O -2.4454 -1.8838 -0.1030
C 0.9928 0.6901 -0.6989
C -1.2556 0.2209 0.2853
O 2.1027 -0.8069 0.7796
O 1.7816 1.6507 -2.6659
H 0.8992 -0.1427 -1.3881
H -2.1639 0.5936 0.7425
H -2.2799 -1.6574 2.0004
C -1.1858 -1.2404 0.1316
C -0.3128 1.0943 -0.0757
C -1.7956 -2.1091 1.1438
O 1.7549 2.8695 -0.8657
C 1.9921 0.3269 0.3988
H -0.4324 2.1500 0.1227
N 1.5488 1.8351 -1.4849
H -0.3629 -1.6527 -0.4385
H -1.3957 -3.1042 1.2847

### O=C[C@@H](/C=C/[C@@H]1CO1)c1ccc([N+](=O)[O-])cc1, C12H11NO4

Harmonic vibrations (cm^-1): 26, 33, 44, 57, 61, 82, 118, 139, 169, 182, 224, 280, 300, 328, 391, 418, 424, 474, 528, 538, 616, 632, 655, 709, 734, 771, 778, 814, 850, 855, 868, 873, 890, 951, 976, 987, 997, 1000, 1014, 1036, 1058, 1096, 1104, 1121, 1134, 1168, 1177, 1200, 1211, 1262, 1281, 1307, 1317, 1332, 1340, 1353, 1386, 1416, 1431, 1448, 1524, 1535, 1587, 1649, 1655, 1722, 1779, 2934, 3003, 3111, 3134, 3165, 3179, 3186, 3189, 3212, 3235, 3235
Zero-point energy: 5.765 eV
Entropy at 298.15 K (vibrations below 60 cm^-1 counted as 60): 535.5 J/(mol K)
Rotational constants (GHz): 0.836, 0.220, 0.199

28
O=C[C@@H](/C=C/[C@@H]1CO1)c1ccc([N+](=O)[O-])cc1
C 0.3596 2.9966 -0.2478
H -0.4718 -2.0360 3.3915
C -0.6300 -1.3101 1.3383
O 2.4371 4.7254 -0.1542
H 1.1248 -0.6252 -1.3783
C 0.9121 0.3893 -1.0677
C -0.3948 0.7474 -0.7259
H 0.1748 4.0115 0.0662
C -0.2685 -3.7521 2.0472
O -1.3152 -2.0982 -2.3752
N 2.7252 3.5978 -0.5264
C -1.4574 -1.3179 0.2950
O 3.8462 3.2321 -0.8459
H 2.9552 1.0610 -1.2685
C -1.4802 -0.9227 -2.1716
H 0.1492 -4.3926 2.8131
C -1.4972 -0.2820 -0.7919
H -1.6201 -0.2145 -3.0077
O -1.6324 -3.3803 2.2496
H -0.0112 -3.9823 1.0212
C 1.9413 1.3171 -1.0057
C 1.6424 2.6074 -0.5944
C -0.6382 -2.3683 2.3727
C -0.6583 2.0539 -0.3195
H -2.1728 -2.1264 0.2059
H 0.1012 -0.5207 1.4695
H -1.6672 2.3373 -0.0521
H -2.4540 0.2525 -0.7375

### O=C[C@@H](/C=C/[C@H]1CO1)c1ccc([N+](=O)[O-])cc1, C12H11NO4

Harmonic vibrations (cm^-1): 23, 32, 38, 52, 57, 80, 108, 130, 174, 199, 248, 263, 289, 335, 369, 416, 419, 471, 524, 529, 611, 634, 664, 707, 712, 768, 796, 815, 848, 853, 868, 871, 897, 924, 968, 985, 991, 999, 1031, 1036, 1067, 1100, 1121, 1134, 1153, 1168, 1177, 1200, 1204, 1241, 1264, 1279, 1324, 1336, 1346, 1361, 1386, 1414, 1430, 1449, 1524, 1533, 1587, 1648, 1656, 1724, 1779, 2931, 3037, 3112, 3133, 3153, 3180, 3185, 3188, 3213, 3235, 3235
Zero-point energy: 5.762 eV
Entropy at 298.15 K (vibrations below 60 cm^-1 counted as 60): 536.8 J/(mol K)
Rotational constants (GHz): 0.928, 0.197, 0.185

28
O=C[C@@H](/C=C/[C@H]1CO1)c1ccc([N+](=O)[O-])cc1
H 2.1285 -0.5369 -1.6201
C 0.0876 -0.4428 -0.9637
C -1.0831 -2.5582 -0.8640
H -0.9328 1.4504 -2.6926
H 2.1078 -3.0081 -1.9323
H -1.9647 -3.1454 -0.6624
C -0.0565 1.4289 0.6858
C 1.2333 -2.4797 -1.5877
O 1.0934 -5.1617 -1.8991
H -0.9564 1.1093 1.1968
O -0.9696 -5.2359 -1.2413
C 1.2304 -1.1023 -1.4120
C -0.3477 3.4534 3.1932
C 0.0854 1.0588 -0.7584
H 1.5853 2.4429 3.3952
H -1.0044 3.8519 2.4305
C 0.0724 -3.1817 -1.3091
C 0.6945 2.5046 2.7795
C -1.0671 -1.1816 -0.6950
H 1.0238 1.4565 -1.1562
C 0.8575 2.1243 1.3590
H -0.2066 4.0531 4.0829
N 0.0648 -4.6383 -1.4973
H 1.7703 2.4536 0.8738
C -1.0291 1.6477 -1.6098
H -1.9608 -0.6776 -0.3509
O -1.9670 2.2631 -1.1721
O -0.4892 2.0515 3.4275

### O=C[C@@H](/C=C\[C@@H]1CO1)c1ccc([N+](=O)[O-])cc1, C12H11NO4

Harmonic vibrations (cm^-1): 29, 35, 49, 61, 98, 116, 131, 153, 160, 191, 244, 294, 305, 339, 358, 418, 441, 490, 522, 530, 631, 639, 688, 708, 729, 765, 785, 805, 828, 854, 869, 872, 904, 921, 950, 986, 988, 1001, 1002, 1036, 1062, 1099, 1114, 1122, 1134, 1170, 1183, 1199, 1216, 1246, 1268, 1282, 1304, 1338, 1349, 1386, 1396, 1417, 1446, 1457, 1523, 1533, 1586, 1647, 1655, 1707, 1776, 2951, 3082, 3116, 3128, 3158, 3179, 3185, 3189, 3220, 3234, 3235
Zero-point energy: 5.779 eV
Entropy at 298.15 K (vibrations below 60 cm^-1 counted as 60): 524.1 J/(mol K)
Rotational constants (GHz): 1.576, 0.192, 0.186

28
O=C[C@@H](/C=C\[C@@H]1CO1)c1ccc([N+](=O)[O-])cc1
C 0.1651 -0.7059 0.2552
O -2.9448 4.8756 0.6783
H -0.0339 -1.0872 1.2564
C -1.1607 1.2291 1.2000
C -0.5059 0.6432 0.1182
H 0.0112 0.8536 -1.9570
H 2.0259 0.2865 -0.4248
C 1.7268 -4.0146 -0.0203
H -1.5245 -2.0039 -0.3676
C 2.5295 -1.5954 0.2892
H 1.5184 -3.7895 -1.0588
O -2.2922 4.9702 -1.3853
O -0.0925 -1.9911 -1.7787
N -2.3698 4.4175 -0.2981
C -0.4806 1.3120 -1.1089
C -0.5322 -1.6614 -0.7063
H 3.5790 -1.4128 0.0898
C 1.6517 -0.6298 0.0134
H -2.2833 2.9397 1.8999
H -1.1842 0.7166 2.1520
C -1.7242 3.1066 -0.1545
H 1.9530 -5.0423 0.2299
O 0.8634 -3.3520 0.9083
H 2.8159 -3.2288 1.7043
C -1.0873 2.5504 -1.2540
C 2.2309 -2.9357 0.8387
H -1.0790 3.0811 -2.1926
C -1.7755 2.4684 1.0734